## Bond lengths and angles, calculated (gas phase, atoms numbered as in the SMILES, hydrogens last)

### N#C[C@@](O)(CC=O)c1ccncc1

bond: length (Å)
N1#C2: 1.156
C2-C3: 1.486
C3-O4: 1.404
C3-C5: 1.538
C5-C6: 1.506
C6=O7: 1.209
C3-C8: 1.518
C8:C9: 1.388
C9:C10: 1.391
C10:N11: 1.334
N11:C12: 1.335
C12:C13: 1.389
C13:C8: 1.390

angle: value (degrees)
N1-C2-C3: 177.6
C2-C3-O4: 110.6
C2-C3-C5: 108.3
C2-C3-C8: 109.3
O4-C3-C5: 111.1
O4-C3-C8: 108.4
C5-C3-C8: 109.0
C3-C5-C6: 113.7
C5-C6-O7: 123.9
C3-C8-C9: 120.2
C3-C8-C13: 121.3
C9-C8-C13: 118.4
C8-C9-C10: 118.4
C9-C10-N11: 124.1

### OCc1ccc(O)c(C2CC2)c1

bond: length (Å)
O1-C2: 1.423
C2-C3: 1.502
C3:C4: 1.392
C4:C5: 1.390
C5:C6: 1.387
C6-O7: 1.361
C6:C8: 1.402
C8-C9: 1.489
C9-C10: 1.497
C10-C11: 1.502
C8:C12: 1.390
C12:C3: 1.395
C11-C9: 1.517

angle: value (degrees)
O1-C2-C3: 112.8
C2-C3-C4: 121.2
C2-C3-C12: 120.2
C4-C3-C12: 118.5
C3-C4-C5: 121.0
C4-C5-C6: 119.5
C5-C6-O7: 118.0
C5-C6-C8: 120.8
O7-C6-C8: 121.2
C6-C8-C9: 119.2
C6-C8-C12: 118.4
C9-C8-C12: 122.4
C8-C9-C10: 120.4
C8-C9-C11: 119.4

### FC(F)(F)Oc1conc1C(F)(F)F

bond: length (Å)
F1-C2: 1.325
C2-F3: 1.312
C2-F4: 1.333
C2-O5: 1.361
O5-C6: 1.370
C6:C7: 1.354
C7:O8: 1.340
O8:N9: 1.383
N9:C10: 1.305
C10-C11: 1.499
C11-F12: 1.323
C11-F13: 1.334
C11-F14: 1.334
C10:C6: 1.417

angle: value (degrees)
F1-C2-F3: 109.5
F1-C2-F4: 107.5
F1-C2-O5: 112.0
F3-C2-F4: 109.0
F3-C2-O5: 107.3
F4-C2-O5: 111.5
C2-O5-C6: 115.4
O5-C6-C7: 129.8
O5-C6-C10: 125.9
C7-C6-C10: 104.2
C6-C7-O8: 109.1
C7-O8-N9: 109.7
O8-N9-C10: 105.6
N9-C10-C11: 121.1

### C#CCCCO

bond: length (Å)
C1#C2: 1.206
C2-C3: 1.462
C3-C4: 1.531
C4-C5: 1.511
C5-O6: 1.423

angle: value (degrees)
C1-C2-C3: 178.3
C2-C3-C4: 112.3
C3-C4-C5: 112.6
C4-C5-O6: 107.5